Relaxed molecules, calculated positions (Å). Atoms in the order of the SMILES, hydrogens last

| atom | x (Å) | y (Å) | z (Å) |
| --- | --- | --- | --- |
| C1 | -2.90 | -0.99 | 0.59 |
| C2 | -2.32 | -2.23 | -0.02 |
| O3 | -2.90 | -3.26 | -0.19 |
| O4 | -0.95 | -2.20 | -0.31 |
| C5 | -0.39 | -1.09 | -0.86 |
| O6 | -1.02 | -0.21 | -1.38 |
| C7 | 1.11 | -1.15 | -0.78 |
| C8 | 1.70 | 0.25 | -0.82 |
| C9 | 1.26 | 1.08 | 0.36 |
| O10 | 0.53 | 0.64 | 1.22 |
| C11 | 1.75 | 2.50 | 0.45 |
| O12 | 1.29 | 3.13 | 1.60 |
| H13 | -3.74 | -1.28 | 1.21 |
| H14 | -3.25 | -0.34 | -0.21 |
| H15 | -2.16 | -0.45 | 1.17 |
| H16 | 1.39 | -1.67 | 0.13 |
| H17 | 1.46 | -1.74 | -1.62 |
| H18 | 2.79 | 0.21 | -0.83 |
| H19 | 1.40 | 0.77 | -1.73 |
| H20 | 2.84 | 2.49 | 0.42 |
| H21 | 1.41 | 3.03 | -0.45 |
| H22 | 0.72 | 2.49 | 2.05 |

SMILES: CC(=O)OC(=O)CCC(=O)CO

| atom | x (Å) | y (Å) | z (Å) |
| --- | --- | --- | --- |
| N1 | 1.99 | 0.06 | -0.86 |
| C2 | 0.67 | -0.38 | -0.49 |
| N3 | 0.47 | -0.70 | 0.93 |
| C4 | -0.11 | 0.53 | 0.36 |
| C5 | -1.62 | 0.53 | 0.34 |
| O6 | -2.14 | -0.77 | 0.14 |
| H7 | 1.94 | 0.75 | -1.60 |
| H8 | 2.54 | -0.71 | -1.20 |
| H9 | 0.14 | -1.05 | -1.16 |
| H10 | 1.32 | -0.47 | 1.42 |
| H11 | 0.36 | 1.46 | 0.63 |
| H12 | -1.99 | 1.15 | -0.47 |
| H13 | -1.99 | 0.95 | 1.28 |
| H14 | -1.59 | -1.35 | 0.68 |

SMILES: N[C@H]1N[C@@H]1CO

| atom | x (Å) | y (Å) | z (Å) |
| --- | --- | --- | --- |
| C1 | -0.96 | -0.67 | 3.06 |
| C2 | -0.56 | -0.50 | 1.61 |
| C3 | 0.08 | 0.86 | 1.35 |
| C4 | 1.52 | 0.97 | 1.88 |
| C5 | 2.04 | 0.61 | 0.48 |
| C6 | 0.67 | 1.03 | -0.09 |
| C7 | 0.05 | 0.31 | -1.25 |
| C8 | 0.78 | -0.58 | -2.03 |
| C9 | 0.19 | -1.23 | -3.11 |
| C10 | -1.15 | -1.01 | -3.41 |
| C11 | -1.89 | -0.12 | -2.64 |
| C12 | -1.29 | 0.54 | -1.57 |
| H13 | -1.69 | 0.08 | 3.35 |
| H14 | -0.10 | -0.57 | 3.73 |
| H15 | -1.40 | -1.65 | 3.24 |
| H16 | -1.43 | -0.62 | 0.96 |
| H17 | 0.14 | -1.29 | 1.32 |
| H18 | -0.61 | 1.64 | 1.67 |
| H19 | 1.80 | 0.32 | 2.70 |
| H20 | 1.78 | 2.00 | 2.15 |
| H21 | 2.19 | -0.47 | 0.38 |
| H22 | 2.92 | 1.12 | 0.10 |
| H23 | 0.70 | 2.11 | -0.31 |
| H24 | 1.82 | -0.76 | -1.80 |
| H25 | 0.77 | -1.92 | -3.70 |
| H26 | -1.61 | -1.52 | -4.24 |
| H27 | -2.93 | 0.07 | -2.87 |
| H28 | -1.87 | 1.23 | -0.97 |

SMILES: CC[C@H]1CC[C@H]1c1ccccc1

| atom | x (Å) | y (Å) | z (Å) |
| --- | --- | --- | --- |
| C1 | 2.55 | -4.58 | -1.83 |
| C2 | 1.79 | -3.37 | -1.50 |
| C3 | 1.15 | -2.38 | -1.23 |
| C4 | 0.39 | -1.21 | -0.94 |
| C5 | 0.57 | -0.54 | 0.21 |
| O6 | -0.08 | 0.58 | 0.61 |
| C7 | -1.06 | 1.10 | -0.29 |
| P8 | -1.86 | 2.61 | 0.39 |
| C9 | -0.36 | 3.58 | 0.83 |
| C10 | -2.33 | 1.98 | 2.05 |
| H11 | 3.41 | -4.68 | -1.17 |
| H12 | 2.90 | -4.54 | -2.85 |
| H13 | 1.93 | -5.47 | -1.71 |
| H14 | -0.32 | -0.89 | -1.68 |
| H15 | 1.28 | -0.86 | 0.95 |
| H16 | -0.59 | 1.35 | -1.24 |
| H17 | -1.83 | 0.35 | -0.48 |
| H18 | -0.67 | 4.47 | 1.37 |
| H19 | 0.32 | 3.00 | 1.45 |
| H20 | 0.15 | 3.89 | -0.08 |
| H21 | -1.49 | 1.53 | 2.56 |
| H22 | -3.13 | 1.25 | 1.94 |
| H23 | -2.72 | 2.81 | 2.64 |

SMILES: CC#C/C=C/OCP(C)C